Relaxed molecules, calculated positions (Å). Atoms in the order of the SMILES, hydrogens last

atom x y z
N1 -2.077 1.735 3.712
C2 -2.167 1.570 2.571
C3 -2.215 1.302 1.134
C4 -1.077 0.364 0.716
O5 -1.230 -0.900 1.351
C6 0.267 0.983 0.956
C7 1.368 0.733 0.232
C8 1.482 -0.206 -0.875
C9 0.801 -1.376 -1.119
C10 1.223 -2.020 -2.310
C11 2.220 -1.340 -2.952
S12 2.652 0.083 -2.111
H13 -3.169 0.835 0.900
H14 -2.148 2.246 0.594
H15 -1.196 0.160 -0.348
H16 -0.946 -0.814 2.266
H17 0.344 1.688 1.777
H18 2.268 1.283 0.480
H19 0.063 -1.774 -0.438
H20 0.817 -2.954 -2.668
H21 2.720 -1.600 -3.869

Bonds of each atom but hydrogen, with their lengths:
N1: C2 1.156
C2: N1 1.156, C3 1.463
C3: C2 1.463, C4 1.533, H13 1.088, H14 1.090
C4: C3 1.533, O5 1.423, C6 1.499, H15 1.090
O5: C4 1.423, H16 0.962
C6: C4 1.499, C7 1.341, H17 1.085
C7: C6 1.341, C8 1.456, H18 1.084
C8: C7 1.456, C9 1.376, S12 1.726
C9: C8 1.376, C10 1.418, H19 1.080
C10: C9 1.418, C11 1.367, H20 1.080
C11: C10 1.367, S12 1.708, H21 1.076
S12: C8 1.726, C11 1.708

Double bond: C6=C7
Triple bond: N1#C2
Aromatic bonds: C8:C9, C8:S12, C9:C10, C10:C11, C11:S12

SMILES: N#CC[C@H](O)/C=C\c1cccs1

atom x y z
C1 -3.762 -0.198 -0.653
O2 -2.538 0.302 -0.099
C3 -1.534 -0.560 -0.132
O4 -1.586 -1.682 -0.572
C5 -0.250 0.018 0.477
O6 -0.258 1.070 1.063
C7 0.969 -0.851 0.313
C8 2.226 -0.131 0.752
C9 2.557 1.003 -0.178
O10 2.005 1.232 -1.223
O11 3.582 1.743 0.284
H12 -3.614 -0.478 -1.693
H13 -4.100 -1.065 -0.093
H14 -4.471 0.617 -0.569
H15 0.808 -1.760 0.896
H16 1.029 -1.167 -0.727
H17 3.079 -0.809 0.764
H18 2.125 0.276 1.757
H19 3.731 2.438 -0.369

Bonds of each atom but hydrogen, with their lengths:
C1: O2 1.434, H12 1.087, H13 1.086, H14 1.083
O2: C1 1.434, C3 1.324
C3: O2 1.324, O4 1.206, C5 1.534
O4: C3 1.206
C5: C3 1.534, O6 1.204, C7 1.506
O6: C5 1.204
C7: C5 1.506, C8 1.514, H15 1.092, H16 1.089
C8: C7 1.514, C9 1.503, H17 1.090, H18 1.089
C9: C8 1.503, O10 1.204, O11 1.346
O10: C9 1.204
O11: C9 1.346, H19 0.965

Double bonds: C3=O4, C5=O6, C9=O10

SMILES: COC(=O)C(=O)CCC(=O)O